# Bond dissociation enthalpies of CNc1cccc(C(F)(F)F)c1, calculated (gas phase, 298.15 K, ±0.5 kcal/mol)

| bond | radicals formed | bond dissociation enthalpy (kcal/mol) |
| --- | --- | --- |
| C-N | methyl radical, [CH3] + [NH]c1cccc(C(F)(F)F)c1 | 73.8 |
| N-H | C[N]c1cccc(C(F)(F)F)c1 + hydrogen atom, [H] | 89.8 |
| C-H | [CH2]Nc1cccc(C(F)(F)F)c1 + hydrogen atom, [H] | 91.9 |
| C-N | C[NH] + FC(F)(F)c1c[c]ccc1 | 101.8 |
| C-C | CNc1c[c]ccc1 + F[C](F)F | 110.9 |
| C-H | CNc1c[c]cc(C(F)(F)F)c1 + hydrogen atom, [H] | 113.0 |
| C-H | CNc1[c]ccc(C(F)(F)F)c1 + hydrogen atom, [H] | 113.2 |
| C-H | CNc1[c]c(C(F)(F)F)ccc1 + hydrogen atom, [H] | 114.1 |
| C-H | CNc1cc[c]c(C(F)(F)F)c1 + hydrogen atom, [H] | 115.2 |
| C-F | CNc1cccc([C](F)F)c1 + fluorine atom, [F] | 119.6 |